Enthalpies of isomers of C9H11NO, computed (isolated molecules, 298.15 K, from a machine-learned potential, ±0.2 kcal/mol)

isomer              relative enthalpy (kcal/mol)
Nc1ccc(/C=C/CO)cc1  0.0
Nc1ccc(/C=C\CO)cc1  2.3